Tautomeric equilibria, calculated (gas phase, 298.15 K, machine-learned potential, ±2 kJ/mol)

| tautomer A | tautomer B | ΔH (A to B) (kJ/mol) | ΔG (A to B) (kJ/mol) |
| --- | --- | --- | --- |
| COC(=O)C1CN(c2ccccc2)CCO1 | COC(O)=C1CN(c2ccccc2)CCO1 | 104.5 | 101.9 |
| COC(=O)C1CNCCO1 | COC(O)=C1CNCCO1 | 101.2 | 99.7 |